A relaxed molecule: calculated positions (Å); atoms in no particular order

atom	x (Å)	y (Å)	z (Å)
H1	0.741	-0.160	2.521
C2	0.526	0.701	0.588
C3	-0.158	2.652	-1.095
C4	-0.092	-1.605	1.182
O5	-0.538	-2.272	2.093
C6	0.211	1.578	-0.178
H7	-1.763	-1.277	-1.014
H8	-0.146	2.298	-2.124
Si9	-0.560	-2.039	-0.635
H10	0.539	3.483	-1.015
H11	0.549	-1.710	-1.549
H12	-1.157	3.022	-0.873
C13	0.831	-0.422	1.467
H14	1.856	-0.765	1.293
H15	-0.842	-3.483	-0.661

Bonds of each atom but hydrogen, with their lengths:
C2: C6 1.206, C13 1.458
C3: C6 1.460, H8 1.088, H10 1.088, H12 1.088
C4: O5 1.214, Si9 1.926, C13 1.527
O5: C4 1.214
C6: C2 1.206, C3 1.460
Si9: C4 1.926, H7 1.474, H11 1.474, H15 1.472
C13: H1 1.090, C2 1.458, C4 1.527, H14 1.095

Double bond: C4=O5
Triple bond: C2#C6

SMILES: CC#CCC(=O)[SiH3]

Atoms in the order of the SMILES: C3, C6, C2, C13, C4, O5, Si9